## Reaction thermochemistry, calculated (isolated molecules, 298.15 K, ±0.6 kcal/mol)

{"reaction": "CC(=O)CCC(O)(Cl)C#N + Cl (hydrogen chloride) -> CC(=O)CCC(O)C#N + ClCl (chlorine)", "type": "reverse of the chlorination of a saturated carbon", "heat_of_reaction_kcal_per_mol": 29.0, "delta_g_kcal_per_mol": 28.2}
{"reaction": "CC(=O)CCC(=O)C#N + [H][H] (hydrogen) -> CC(=O)CCC(O)C#N", "type": "reverse of the loss of hydrogen from the alcohol", "heat_of_reaction_kcal_per_mol": -20.3, "delta_g_kcal_per_mol": -10.8}